## Vibrations of FC(F)(F)O[C@H]1NCCO1, C4H6F3NO2, computed (gas phase, harmonic)

Harmonic vibrations (cm^-1): 20, 72, 108, 156, 211, 341, 369, 456, 517, 611, 632, 659, 687, 774, 852, 860, 916, 963, 976, 988, 1039, 1142, 1156, 1176, 1195, 1230, 1251, 1271, 1301, 1332, 1373, 1410, 1427, 1460, 1524, 1538, 3039, 3076, 3125, 3139, 3141, 3577
Zero-point energy: 73.0 kcal/mol
Entropy at 298.15 K (vibrations below 60 cm^-1 counted as 60): 392.3 J/(mol K)
Rotational constants (GHz): 2.915, 0.850, 0.804